Computed conformers (isolated molecules, atoms numbered as in the SMILES, hydrogens last, ±0.004 eV)

CO[C@@](O)(Cc1ccccc1)CC1CC1:

conformer: shape | energy above the lowest (eV)
1: C1-O2-C3-O4 -60°; O2-C3-O4-H19 -74°; O2-C3-C5-C6 168°; C3-C5-C6-C7 -106°; O2-C3-C12-C13 62° | 0.000
2: C1-O2-C3-O4 -62°; O2-C3-O4-H19 -64°; O2-C3-C5-C6 170°; C3-C5-C6-C7 -125°; O2-C3-C12-C13 -58° | 0.075
3: C1-O2-C3-O4 -63°; O2-C3-O4-H19 -64°; O2-C3-C5-C6 167°; C3-C5-C6-C7 -114°; O2-C3-C12-C13 -63° | 0.086
4: C1-O2-C3-O4 44°; O2-C3-O4-H19 69°; O2-C3-C5-C6 -69°; C3-C5-C6-C7 -95°; O2-C3-C12-C13 66° | 0.116
5: C1-O2-C3-O4 56°; O2-C3-O4-H19 56°; O2-C3-C5-C6 171°; C3-C5-C6-C7 54°; O2-C3-C12-C13 -67° | 0.124

CO[C@@](O)(Cc1ccccc1)C[S@@](C)=O:

1: C1-O2-C3-O4 -56°; O2-C3-O4-H19 -72°; O2-C3-C5-C6 168°; C3-C5-C6-C7 -107°; O2-C3-C12-S13 66°; hydrogen bond O4-H···O15 1.78 Å | 0.000
2: C1-O2-C3-O4 57°; O2-C3-O4-H19 -159°; O2-C3-C5-C6 67°; C3-C5-C6-C7 -72°; O2-C3-C12-S13 -176°; hydrogen bond O4-H···O15 1.87 Å | 0.068
3: C1-O2-C3-O4 -59°; O2-C3-O4-H19 -91°; O2-C3-C5-C6 166°; C3-C5-C6-C7 76°; O2-C3-C12-S13 150°; hydrogen bond O4-H···O15 1.96 Å | 0.093
4: C1-O2-C3-O4 55°; O2-C3-O4-H19 72°; O2-C3-C5-C6 -66°; C3-C5-C6-C7 -95°; O2-C3-C12-S13 -46° | 0.127
5: C1-O2-C3-O4 -67°; O2-C3-O4-H19 -56°; O2-C3-C5-C6 173°; C3-C5-C6-C7 79°; O2-C3-C12-S13 -49° | 0.144

CO[C@@](O)(Cc1ccccc1)c1ccncc1:

1: C1-O2-C3-O4 56°; O2-C3-O4-H21 71°; O2-C3-C5-C6 -69°; C3-C5-C6-C7 82°; O2-C3-C12-C13 -43° | 0.000
2: C1-O2-C3-O4 57°; O2-C3-O4-H21 64°; O2-C3-C5-C6 64°; C3-C5-C6-C7 99°; O2-C3-C12-C13 146° | 0.050
3: C1-O2-C3-O4 57°; O2-C3-O4-H21 65°; O2-C3-C5-C6 180°; C3-C5-C6-C7 91°; O2-C3-C12-C13 -41° | 0.058
4: C1-O2-C3-O4 -62°; O2-C3-O4-H21 -65°; O2-C3-C5-C6 171°; C3-C5-C6-C7 80°; O2-C3-C12-C13 153° | 0.083
5: C1-O2-C3-O4 54°; O2-C3-O4-H21 -87°; O2-C3-C5-C6 175°; C3-C5-C6-C7 81°; O2-C3-C12-C13 155° | 0.098